# Computed conformers (isolated molecules, atoms numbered as in the SMILES, hydrogens last, machine-learned potential, ±0.1 kcal/mol)

## CC(=O)C[C@@H](O)/C=C/P(C)C

conformer: shape | ΔE (kcal/mol)
- 1: C1-C2-C4-C5 172°; C2-C4-C5-O6 62°; C4-C5-O6-H18 -64°; C4-C5-C7-C8 -121°; C7-C8-P9-C10 129°; hydrogen bond O6-H···O3 2.09 Å | 0.00
- 2: C1-C2-C4-C5 171°; C2-C4-C5-O6 61°; C4-C5-O6-H18 -62°; C4-C5-C7-C8 106°; C7-C8-P9-C10 130°; hydrogen bond O6-H···O3 2.06 Å | 0.90
- 3: C1-C2-C4-C5 -163°; C2-C4-C5-O6 -62°; C4-C5-O6-H18 58°; C4-C5-C7-C8 108°; C7-C8-P9-C10 -120°; hydrogen bond O6-H···O3 2.06 Å | 1.49
- 4: C1-C2-C4-C5 -130°; C2-C4-C5-O6 -63°; C4-C5-O6-H18 42°; C4-C5-C7-C8 -117°; C7-C8-P9-C10 20°; hydrogen bond O6-H···O3 1.94 Å | 1.52
- 5: C1-C2-C4-C5 165°; C2-C4-C5-O6 167°; C4-C5-O6-H18 176°; C4-C5-C7-C8 113°; C7-C8-P9-C10 128° | 2.42

## CC(=O)C[C@@H](O)/C=C\S

- 1: C1-C2-C4-C5 173°; C2-C4-C5-O6 62°; C4-C5-O6-H16 -63°; C4-C5-C7-C8 84°; C7-C8-S9-H19 168°; hydrogen bond O6-H···O3 2.08 Å | 0.00
- 2: C1-C2-C4-C5 -169°; C2-C4-C5-O6 -61°; C4-C5-O6-H16 65°; C4-C5-C7-C8 172°; C7-C8-S9-H19 21°; hydrogen bond O6-H···O3 2.08 Å | 0.62
- 3: C1-C2-C4-C5 175°; C2-C4-C5-O6 63°; C4-C5-O6-H16 -64°; C4-C5-C7-C8 79°; C7-C8-S9-H19 9°; hydrogen bond O6-H···O3 2.12 Å | 0.71
- 4: C1-C2-C4-C5 162°; C2-C4-C5-O6 167°; C4-C5-O6-H16 177°; C4-C5-C7-C8 115°; C7-C8-S9-H19 -29° | 1.16
- 5: C1-C2-C4-C5 173°; C2-C4-C5-O6 168°; C4-C5-O6-H16 176°; C4-C5-C7-C8 -76°; C7-C8-S9-H19 -9° | 2.27

## CC(=O)C[C@@H](O)/C=C\[S@@](C)=O

- 1: C1-C2-C4-C5 -109°; C2-C4-C5-O6 62°; C4-C5-O6-H18 59°; C4-C5-C7-C8 -95°; C7-C8-S9-C10 -91°; hydrogen bond O6-H···O11 1.73 Å | 0.00
- 2: C1-C2-C4-C5 162°; C2-C4-C5-O6 63°; C4-C5-O6-H18 -59°; C4-C5-C7-C8 91°; C7-C8-S9-C10 -163°; hydrogen bond O6-H···O3 2.02 Å | 0.62
- 3: C1-C2-C4-C5 165°; C2-C4-C5-O6 63°; C4-C5-O6-H18 -60°; C4-C5-C7-C8 91°; C7-C8-S9-C10 -170°; hydrogen bond O6-H···O3 2.03 Å | 0.63
- 4: C1-C2-C4-C5 94°; C2-C4-C5-O6 -64°; C4-C5-O6-H18 -169°; C4-C5-C7-C8 -152°; C7-C8-S9-C10 -140°; hydrogen bond O6-H···O11 1.77 Å | 1.45

## CC(=O)C[C@@H](O)/C=C\[S@](C)=O

- 1: C1-C2-C4-C5 93°; C2-C4-C5-O6 -62°; C4-C5-O6-H18 -162°; C4-C5-C7-C8 -167°; C7-C8-S9-C10 102°; hydrogen bond O6-H···O11 1.76 Å | 0.00
- 2: C1-C2-C4-C5 -176°; C2-C4-C5-O6 169°; C4-C5-O6-H18 -168°; C4-C5-C7-C8 -153°; C7-C8-S9-C10 95°; hydrogen bond O6-H···O11 1.73 Å | 0.53
- 3: C1-C2-C4-C5 163°; C2-C4-C5-O6 64°; C4-C5-O6-H18 -60°; C4-C5-C7-C8 85°; C7-C8-S9-C10 97°; hydrogen bond O6-H···O3 2.02 Å | 0.69
- 4: C1-C2-C4-C5 163°; C2-C4-C5-O6 64°; C4-C5-O6-H18 -60°; C4-C5-C7-C8 83°; C7-C8-S9-C10 102°; hydrogen bond O6-H···O3 2.03 Å | 0.69

## CC(=O)C[C@@H](O)/C=C/[SiH3]

- 1: C1-C2-C4-C5 170°; C2-C4-C5-O6 63°; C4-C5-O6-H16 -62°; C4-C5-C7-C8 -121°; hydrogen bond O6-H···O3 2.07 Å | 0.00
- 2: C1-C2-C4-C5 173°; C2-C4-C5-O6 61°; C4-C5-O6-H16 -63°; C4-C5-C7-C8 103°; hydrogen bond O6-H···O3 2.07 Å | 0.92
- 3: C1-C2-C4-C5 -156°; C2-C4-C5-O6 -61°; C4-C5-O6-H16 54°; C4-C5-C7-C8 -129°; hydrogen bond O6-H···O3 1.99 Å | 1.10
- 4: C1-C2-C4-C5 174°; C2-C4-C5-O6 61°; C4-C5-O6-H16 -64°; C4-C5-C7-C8 13°; hydrogen bond O6-H···O3 2.07 Å | 1.38
- 5: C1-C2-C4-C5 -163°; C2-C4-C5-O6 -62°; C4-C5-O6-H16 57°; C4-C5-C7-C8 106°; hydrogen bond O6-H···O3 2.05 Å | 1.66

## CC(=O)C[C@@H](O)/C=C\[SiH3]

- 1: C1-C2-C4-C5 170°; C2-C4-C5-O6 62°; C4-C5-O6-H16 -62°; C4-C5-C7-C8 -119°; hydrogen bond O6-H···O3 2.05 Å | 0.00
- 2: C1-C2-C4-C5 -144°; C2-C4-C5-O6 -60°; C4-C5-O6-H16 44°; C4-C5-C7-C8 -133°; hydrogen bond O6-H···O3 1.91 Å | 1.04
- 3: C1-C2-C4-C5 170°; C2-C4-C5-O6 172°; C4-C5-O6-H16 -172°; C4-C5-C7-C8 -96° | 2.18
- 4: C1-C2-C4-C5 -163°; C2-C4-C5-O6 -62°; C4-C5-O6-H16 58°; C4-C5-C7-C8 96°; hydrogen bond O6-H···O3 2.06 Å | 2.31